## Bond lengths and angles, calculated (gas phase, atoms numbered as in the SMILES, hydrogens last)

### CN(C)CC(=O)COC(F)(F)F

bond: length (Å)
- C1-N2: 1.452
- N2-C3: 1.453
- N2-C4: 1.452
- C4-C5: 1.512
- C5=O6: 1.208
- C5-C7: 1.518
- C7-O8: 1.432
- O8-C9: 1.339
- C9-F10: 1.320
- C9-F11: 1.338
- C9-F12: 1.335

angle: value (degrees)
- C1-N2-C3: 110.8
- C1-N2-C4: 111.3
- C3-N2-C4: 110.7
- N2-C4-C5: 109.0
- C4-C5-O6: 123.6
- C4-C5-C7: 116.6
- O6-C5-C7: 119.7
- C5-C7-O8: 108.5
- C7-O8-C9: 114.9
- O8-C9-F10: 108.2
- O8-C9-F11: 112.4
- O8-C9-F12: 112.7
- F10-C9-F11: 108.5
- F10-C9-F12: 108.4

### c1cnc2ccc3c(c2c1)CC[C@@H](Cc1nnsn1)CC3

bond: length (Å)
- C1:C2: 1.411
- C2:N3: 1.312
- N3:C4: 1.365
- C4:C5: 1.412
- C5:C6: 1.368
- C6:C7: 1.415
- C7:C8: 1.382
- C8:C9: 1.429
- C9:C10: 1.418
- C8-C11: 1.506
- C11-C12: 1.534
- C12-C13: 1.527
- C13-C14: 1.535
- C14-C15: 1.490
- C15:N16: 1.374
- N16:N17: 1.293
- N17:S18: 1.656
- S18:N19: 1.618
- C13-C20: 1.527
- C20-C21: 1.533
- C10:C1: 1.369
- N19:C15: 1.320
- C9:C4: 1.422
- C21-C7: 1.505

angle: value (degrees)
- C2-C1-C10: 119.0
- C1-C2-N3: 123.7
- C2-N3-C4: 117.7
- N3-C4-C5: 117.2
- N3-C4-C9: 123.4
- C5-C4-C9: 119.4
- C4-C5-C6: 119.9
- C5-C6-C7: 121.6
- C6-C7-C8: 120.1
- C6-C7-C21: 118.8
- C8-C7-C21: 121.1
- C7-C8-C9: 119.3
- C7-C8-C11: 119.2
- C9-C8-C11: 121.5

### O=S(=O)(c1ncns1)N(CCO)c1cncnc1

bond: length (Å)
- O1=S2: 1.424
- S2=O3: 1.422
- S2-C4: 1.766
- C4:N5: 1.309
- N5:C6: 1.363
- C6:N7: 1.316
- N7:S8: 1.639
- S2-N9: 1.620
- N9-C10: 1.482
- C10-C11: 1.515
- C11-O12: 1.408
- N9-C13: 1.426
- C13:C14: 1.389
- C14:N15: 1.332
- N15:C16: 1.333
- C16:N17: 1.333
- N17:C18: 1.331
- S8:C4: 1.702
- C18:C13: 1.389

angle: value (degrees)
- O1-S2-O3: 122.3
- O1-S2-C4: 107.9
- O1-S2-N9: 106.9
- O3-S2-C4: 104.7
- O3-S2-N9: 108.8
- C4-S2-N9: 105.2
- S2-C4-N5: 123.7
- S2-C4-S8: 123.2
- N5-C4-S8: 113.1
- C4-N5-C6: 107.3
- N5-C6-N7: 119.5
- C6-N7-S8: 108.0
- N7-S8-C4: 92.0
- S2-N9-C10: 119.8

### COc1c[nH]c2cc(SC)ccc12

bond: length (Å)
- C1-O2: 1.413
- O2-C3: 1.354
- C3:C4: 1.370
- C4:N5: 1.389
- N5:C6: 1.368
- C6:C7: 1.397
- C7:C8: 1.386
- C8-S9: 1.771
- S9-C10: 1.807
- C8:C11: 1.413
- C11:C12: 1.380
- C12:C13: 1.401
- C13:C3: 1.429
- C13:C6: 1.409

angle: value (degrees)
- C1-O2-C3: 114.0
- O2-C3-C4: 129.8
- O2-C3-C13: 122.2
- C4-C3-C13: 107.9
- C3-C4-N5: 108.3
- C4-N5-C6: 109.4
- N5-C6-C7: 130.3
- N5-C6-C13: 107.9
- C7-C6-C13: 121.8
- C6-C7-C8: 117.6
- C7-C8-S9: 118.9
- C7-C8-C11: 121.1
- S9-C8-C11: 119.9
- C8-S9-C10: 99.8

### NC[C@@H]1Cc2ccoc2O1

bond: length (Å)
- N1-C2: 1.456
- C2-C3: 1.510
- C3-C4: 1.563
- C4-C5: 1.497
- C5:C6: 1.436
- C6:C7: 1.360
- C7:O8: 1.390
- O8:C9: 1.332
- C9-O10: 1.340
- O10-C3: 1.478
- C9:C5: 1.340

angle: value (degrees)
- N1-C2-C3: 109.9
- C2-C3-C4: 114.5
- C2-C3-O10: 107.1
- C4-C3-O10: 108.5
- C3-C4-C5: 100.5
- C4-C5-C6: 148.0
- C4-C5-C9: 107.3
- C6-C5-C9: 104.4
- C5-C6-C7: 105.7
- C6-C7-O8: 111.2
- C7-O8-C9: 103.5
- O8-C9-O10: 124.9
- O8-C9-C5: 115.1
- O10-C9-C5: 119.9

### C=Cc1cnsc1C#CN1CC[C@@H]2C[C@H](N(C)C)[C@@H]2C1

bond: length (Å)
- C1=C2: 1.338
- C2-C3: 1.456
- C3:C4: 1.423
- C4:N5: 1.315
- N5:S6: 1.647
- S6:C7: 1.716
- C7-C8: 1.409
- C8#C9: 1.213
- C9-N10: 1.341
- N10-C11: 1.467
- C11-C12: 1.518
- C12-C13: 1.517
- C13-C14: 1.546
- C14-C15: 1.541
- C15-N16: 1.444
- N16-C17: 1.452
- N16-C18: 1.453
- C15-C19: 1.551
- C19-C20: 1.523
- C7:C3: 1.385
- C20-N10: 1.470
- C19-C13: 1.551

angle: value (degrees)
- C1-C2-C3: 125.4
- C2-C3-C4: 127.0
- C2-C3-C7: 123.7
- C4-C3-C7: 109.3
- C3-C4-N5: 117.4
- C4-N5-S6: 109.1
- N5-S6-C7: 95.5
- S6-C7-C8: 123.1
- S6-C7-C3: 108.7
- C8-C7-C3: 128.2
- C7-C8-C9: 179.1
- C8-C9-N10: 178.4
- C9-N10-C11: 115.4
- C9-N10-C20: 114.7